Conformers of N[C@](O)(c1ccnnc1)c1nnsn1 (calculated, gas phase, atoms numbered as in the SMILES, hydrogens last, machine-learned potential, ±0.4 kJ/mol)

conformer: shape | ΔE (kJ/mol)
- 1: H15-N1-C2-O3 59°; N1-C2-O3-H17 89°; N1-C2-C4-C5 -38°; N1-C2-C10-N11 75°; hydrogen bond O3-H···N14 2.17 Å | 0.0
- 2: H15-N1-C2-O3 61°; N1-C2-O3-H17 121°; N1-C2-C4-C5 -41°; N1-C2-C10-N11 -127°; hydrogen bond O3-H···N11 2.03 Å | 0.1
- 3: H15-N1-C2-O3 -162°; N1-C2-O3-H17 44°; N1-C2-C4-C5 131°; N1-C2-C10-N11 41° | 1.2
- 4: H15-N1-C2-O3 -154°; N1-C2-O3-H17 39°; N1-C2-C4-C5 -44°; N1-C2-C10-N11 -157° | 7.0
- 5: H15-N1-C2-O3 -53°; N1-C2-O3-H17 -58°; N1-C2-C4-C5 -3°; N1-C2-C10-N11 36° | 8.0